Computed bond lengths and angles (isolated molecules, atoms numbered as in the SMILES, hydrogens last):

**NC[C@H]1CNC[C@H]2OCC[C@@]12/C=N\[C@H]1CCNC1**

| bond | length (Å) |
| --- | --- |
| N1-C2 | 1.460 |
| C2-C3 | 1.525 |
| C3-C4 | 1.532 |
| C4-N5 | 1.453 |
| N5-C6 | 1.454 |
| C6-C7 | 1.526 |
| C7-O8 | 1.425 |
| O8-C9 | 1.430 |
| C9-C10 | 1.521 |
| C10-C11 | 1.535 |
| C11-C12 | 1.528 |
| C12=N13 | 1.272 |
| N13-C14 | 1.450 |
| C14-C15 | 1.546 |
| C15-C16 | 1.536 |
| C16-N17 | 1.466 |
| N17-C18 | 1.458 |
| C11-C3 | 1.548 |
| C18-C14 | 1.528 |
| C11-C7 | 1.547 |

| angle | value (degrees) |
| --- | --- |
| N1-C2-C3 | 112.1 |
| C2-C3-C4 | 109.0 |
| C2-C3-C11 | 112.8 |
| C4-C3-C11 | 112.6 |
| C3-C4-N5 | 115.2 |
| C4-N5-C6 | 110.3 |
| N5-C6-C7 | 113.9 |
| C6-C7-O8 | 109.9 |
| C6-C7-C11 | 113.1 |
| O8-C7-C11 | 105.7 |
| C7-O8-C9 | 110.0 |
| O8-C9-C10 | 106.4 |
| C9-C10-C11 | 102.4 |
| C10-C11-C12 | 107.7 |

**NC[C@H]1CNC[C@@H]2OCC[C@]12/C=N/[C@H]1CCNC1**

| bond | length (Å) |
| --- | --- |
| N1-C2 | 1.463 |
| C2-C3 | 1.525 |
| C3-C4 | 1.531 |
| C4-N5 | 1.456 |
| N5-C6 | 1.452 |
| C6-C7 | 1.516 |
| C7-O8 | 1.420 |
| O8-C9 | 1.431 |
| C9-C10 | 1.531 |
| C10-C11 | 1.528 |
| C11-C12 | 1.499 |
| C12=N13 | 1.268 |
| N13-C14 | 1.455 |
| C14-C15 | 1.540 |
| C15-C16 | 1.550 |
| C16-N17 | 1.468 |
| N17-C18 | 1.459 |
| C11-C3 | 1.548 |
| C18-C14 | 1.535 |
| C11-C7 | 1.542 |

| angle | value (degrees) |
| --- | --- |
| N1-C2-C3 | 110.0 |
| C2-C3-C4 | 111.2 |
| C2-C3-C11 | 111.8 |
| C4-C3-C11 | 112.2 |
| C3-C4-N5 | 114.1 |
| C4-N5-C6 | 111.0 |
| N5-C6-C7 | 114.2 |
| C6-C7-O8 | 108.8 |
| C6-C7-C11 | 115.3 |
| O8-C7-C11 | 104.4 |
| C7-O8-C9 | 109.0 |
| O8-C9-C10 | 106.8 |
| C9-C10-C11 | 102.9 |
| C10-C11-C12 | 114.2 |

**NC[C@H]1CNCC[C@@H]1C=O**

| bond | length (Å) |
| --- | --- |
| N1-C2 | 1.461 |
| C2-C3 | 1.523 |
| C3-C4 | 1.531 |
| C4-N5 | 1.455 |
| N5-C6 | 1.457 |
| C6-C7 | 1.523 |
| C7-C8 | 1.536 |
| C8-C9 | 1.514 |
| C9=O10 | 1.211 |
| C8-C3 | 1.531 |

| angle | value (degrees) |
| --- | --- |
| N1-C2-C3 | 111.5 |
| C2-C3-C4 | 109.3 |
| C2-C3-C8 | 111.3 |
| C4-C3-C8 | 110.7 |
| C3-C4-N5 | 115.2 |
| C4-N5-C6 | 111.0 |
| N5-C6-C7 | 113.3 |
| C6-C7-C8 | 111.5 |
| C7-C8-C9 | 107.7 |
| C7-C8-C3 | 110.8 |
| C9-C8-C3 | 111.4 |
| C8-C9-O10 | 122.4 |

**NC[C@H]1CNCCCC[C@H]1SC(=O)N[C@H]1SCCC[C@@H](N)S1**

| bond | length (Å) |
| --- | --- |
| N1-C2 | 1.461 |
| C2-C3 | 1.527 |
| C3-C4 | 1.521 |
| C4-N5 | 1.456 |
| N5-C6 | 1.467 |
| C6-C7 | 1.525 |
| C7-C8 | 1.529 |
| C8-C9 | 1.537 |
| C9-C10 | 1.540 |
| C10-S11 | 1.824 |
| S11-C12 | 1.778 |
| C12=O13 | 1.214 |
| C12-N14 | 1.364 |
| N14-C15 | 1.433 |
| C15-S16 | 1.820 |
| S16-C17 | 1.811 |
| C17-C18 | 1.524 |
| C18-C19 | 1.525 |
| C19-C20 | 1.527 |
| C20-N21 | 1.447 |
| C20-S22 | 1.846 |
| C10-C3 | 1.533 |
| S22-C15 | 1.823 |

| angle | value (degrees) |
| --- | --- |
| N1-C2-C3 | 111.4 |
| C2-C3-C4 | 109.5 |
| C2-C3-C10 | 111.9 |
| C4-C3-C10 | 115.1 |
| C3-C4-N5 | 112.8 |
| C4-N5-C6 | 114.3 |
| N5-C6-C7 | 112.9 |
| C6-C7-C8 | 117.0 |
| C7-C8-C9 | 114.3 |
| C8-C9-C10 | 115.6 |
| C9-C10-S11 | 106.5 |
| C9-C10-C3 | 117.3 |
| S11-C10-C3 | 112.1 |
| C10-S11-C12 | 101.7 |